A relaxed molecule, calculated positions (Å). Atoms in no particular order

atom x y z
H1 -1.39 -1.78 -0.42
H2 -0.07 3.14 1.65
C3 1.41 -1.75 -0.63
F4 0.86 -2.26 -1.76
C5 -0.44 1.09 1.13
C6 -0.95 0.67 -1.18
C7 -0.85 -1.29 0.39
O8 1.11 -1.50 1.72
H9 -0.27 0.72 2.13
F10 2.58 -2.42 -0.41
H11 -1.41 -1.47 1.31
C12 -0.52 2.91 -0.43
C13 -0.32 2.45 0.86
C14 0.49 -1.99 0.55
H15 -1.00 2.41 -2.46
H16 1.65 -0.70 -0.79
H17 0.33 -3.07 0.61
H18 -1.20 -0.01 -1.98
H19 1.96 -1.95 1.82
C20 -0.84 2.03 -1.46
C21 -0.75 0.18 0.11
Cl22 -0.37 4.60 -0.77

Bonds of each atom but hydrogen, with their lengths:
C3: F4 1.36, F10 1.37, C14 1.52, H16 1.09
F4: C3 1.36
C5: H9 1.08, C13 1.39, C21 1.40
C6: H18 1.08, C20 1.39, C21 1.39
C7: H1 1.09, H11 1.09, C14 1.52, C21 1.50
O8: C14 1.41, H19 0.97
F10: C3 1.37
C12: C13 1.38, C20 1.39, Cl22 1.73
C13: H2 1.08, C5 1.39, C12 1.38
C14: C3 1.52, C7 1.52, O8 1.41, H17 1.09
C20: C6 1.39, C12 1.39, H15 1.08
C21: C5 1.40, C6 1.39, C7 1.50
Cl22: C12 1.73

Aromatic bonds: C5:C13, C5:C21, C6:C20, C6:C21, C12:C13, C12:C20

SMILES: O[C@@H](Cc1ccc(Cl)cc1)C(F)F

Atoms in the order of the SMILES: O8, C14, C7, C21, C6, C20, C12, Cl22, C13, C5, C3, F10, F4